Reaction thermochemistry (computed, gas phase, 298.15 K, from a machine-learned potential, ±3 kJ/mol)

| reaction | reaction enthalpy (kJ/mol) |
| --- | --- |
| CC(C)(C)CC(C)(C)S + ClCl (chlorine) ⇌ CC(C)(C)C(Cl)C(C)(C)S + Cl (hydrogen chloride) | -113.2 |
| CC(C)(C)CC(C)(C)S + C (methane) ⇌ CC (ethane) + CC(S)CC(C)(C)C | 8.8 |
| CC(C)(C)CC(C)(C)S + C (methane) ⇌ CC (ethane) + CC(C)CC(C)(C)S | 6.8 |
| CC(C)(C)CC(C)(C)S + ClCl (chlorine) ⇌ CC(C)(C)CC(C)(S)CCl + Cl (hydrogen chloride) | -121.6 |
| N#Cc1ccc(C2CCCCC2)cc1 ((4-cyanophenyl)cyclohexane) + C (methane) ⇌ C#N (hydrogen cyanide) + Cc1ccc(C2CCCCC2)cc1 ((4-methylphenyl)cyclohexane) | 40.9 |
| N#Cc1ccc(C2CCCCC2)cc1 ((4-cyanophenyl)cyclohexane) + ClCl (chlorine) ⇌ N#Cc1ccc(C2CCCCC2)c(Cl)c1 + Cl (hydrogen chloride) | -116.5 |
| N#Cc1ccc(C2CCCCC2)cc1 ((4-cyanophenyl)cyclohexane) + O[N+](=O)[O-] (nitric acid) ⇌ N#Cc1ccc(C2CCCCC2)c([N+](=O)[O-])c1 + O (water) | -105.6 |
| N#Cc1ccc(C2CCCCC2)cc1 ((4-cyanophenyl)cyclohexane) + O[N+](=O)[O-] (nitric acid) ⇌ N#Cc1ccc(C2CCCCC2)cc1[N+](=O)[O-] + O (water) | -101.2 |
| N#Cc1ccc(C2CCCCC2)cc1 ((4-cyanophenyl)cyclohexane) + ClCl (chlorine) ⇌ N#Cc1ccc(C2CCC(Cl)CC2)cc1 + Cl (hydrogen chloride) | -134.2 |
| N#Cc1ccc(C2CCCCC2)cc1 ((4-cyanophenyl)cyclohexane) + ClCl (chlorine) ⇌ N#Cc1ccc(C2CCCCC2)cc1Cl + Cl (hydrogen chloride) | -115.5 |
| N#Cc1ccc(C2CCCCC2)cc1 ((4-cyanophenyl)cyclohexane) + O (water) ⇌ NC(=O)c1ccc(C2CCCCC2)cc1 | -71.5 |
| N#Cc1ccc(C2CCCCC2)cc1 ((4-cyanophenyl)cyclohexane) + ClCl (chlorine) ⇌ N#Cc1ccc(C2CCCCC2Cl)cc1 + Cl (hydrogen chloride) | -129.1 |
| [SiH3][SiH2]CCc1ccccc1 + O[N+](=O)[O-] (nitric acid) ⇌ O=[N+]([O-])c1cccc(CC[SiH2][SiH3])c1 + O (water) | -128.5 |
| [SiH3][SiH2]CCc1ccccc1 + ClCl (chlorine) ⇌ [SiH3][SiH2]CCc1ccc(Cl)cc1 + Cl (hydrogen chloride) | -123.2 |
| [SiH3][SiH2]CCc1ccccc1 + ClCl (chlorine) ⇌ [SiH3][SiH2]C(Cl)Cc1ccccc1 + Cl (hydrogen chloride) | -118.4 |
| [SiH3][SiH2]CCc1ccccc1 + C (methane) ⇌ CCc1ccccc1 (ethylbenzene) + C[SiH2][SiH3] | 6.4 |
| [SiH3][SiH2]CCc1ccccc1 + C (methane) ⇌ CC[SiH2][SiH3] + Cc1ccccc1 (toluene) | 17.7 |
| [SiH3][SiH2]CCc1ccccc1 + O[N+](=O)[O-] (nitric acid) ⇌ O=[N+]([O-])c1ccccc1CC[SiH2][SiH3] + O (water) | -117.0 |
| [SiH3][SiH2]CCc1ccccc1 + ClCl (chlorine) ⇌ [SiH3][SiH2]CCc1cccc(Cl)c1 + Cl (hydrogen chloride) | -124.1 |
| [SiH3][SiH2]CCc1ccccc1 + ClCl (chlorine) ⇌ [SiH3][SiH2]CC(Cl)c1ccccc1 + Cl (hydrogen chloride) | -124.1 |
| CC(=O)N1CCC(Br)C1 + ClCl (chlorine) ⇌ O=C(CCl)N1CCC(Br)C1 + Cl (hydrogen chloride) | -103.6 |
| CC(=O)N1CCC(Br)C1 + N (ammonia) ⇌ CC(=O)N1CCC(N)C1 + Br (hydrogen bromide) | 16.0 |
| CC(=O)N1CCC(Br)C1 + C (methane) ⇌ CC (ethane) + O=CN1CCC(Br)C1 | 36.9 |
| CC(=O)N1CCC(Br)C1 ⇌ CC(=O)N1C=CCC1 + Br (hydrogen bromide) | 59.1 |
| CC(=O)N1CCC(Br)C1 + Cl (hydrogen chloride) ⇌ CC(=O)N1CCC(Cl)C1 + Br (hydrogen bromide) | 7.6 |
| CC(=O)N1CCC(Br)C1 + ClCl (chlorine) ⇌ CC(=O)N1CC(Br)CC1Cl + Cl (hydrogen chloride) | -133.3 |
| CC(=O)N1CCC(Br)C1 ⇌ CC(=O)N1CC=CC1 + Br (hydrogen bromide) | 66.8 |
| COc1cncc(S)c1 + O[N+](=O)[O-] (nitric acid) ⇌ COc1cncc(S)c1[N+](=O)[O-] + O (water) | -93.8 |
| COc1cncc(S)c1 + O[N+](=O)[O-] (nitric acid) ⇌ COc1cnc([N+](=O)[O-])c(S)c1 + O (water) | -114.4 |
| COc1cncc(S)c1 + ClCl (chlorine) ⇌ COc1cnc(Cl)c(S)c1 + Cl (hydrogen chloride) | -127.3 |
| COc1cncc(S)c1 + ClCl (chlorine) ⇌ Sc1cncc(OCCl)c1 + Cl (hydrogen chloride) | -123.8 |
| COc1cncc(S)c1 + ClCl (chlorine) ⇌ COc1cc(S)cnc1Cl + Cl (hydrogen chloride) | -122.0 |
| CN(c1ncns1)S(=O)(=O)C1(C=O)CCC1 + O[N+](=O)[O-] (nitric acid) ⇌ CN(c1nc([N+](=O)[O-])ns1)S(=O)(=O)C1(C=O)CCC1 + O (water) | -91.5 |
| CN(c1ncns1)S(=O)(=O)C1(C=O)CCC1 + O (water) ⇌ CN(c1ncns1)S(=O)(=O)C1(C(O)O)CCC1 | -30.5 |
| CN(c1ncns1)S(=O)(=O)C1(C=O)CCC1 + CN (methylamine) ⇌ CN=CC1(S(=O)(=O)N(C)c2ncns2)CCC1 + O (water) | -34.7 |
| CN(c1ncns1)S(=O)(=O)C1(C=O)CCC1 + NO (hydroxylamine) ⇌ CN(c1ncns1)S(=O)(=O)C1(C=NO)CCC1 + O (water) | -62.3 |
| CN(c1ncns1)S(=O)(=O)C1(C=O)CCC1 + ClCl (chlorine) ⇌ CN(c1ncns1)S(=O)(=O)C1(C=O)CC(Cl)C1 + Cl (hydrogen chloride) | -123.9 |
| CN(c1ncns1)S(=O)(=O)C1(C=O)CCC1 + ClCl (chlorine) ⇌ O=CC1(S(=O)(=O)N(CCl)c2ncns2)CCC1 + Cl (hydrogen chloride) | -106.8 |
| CN(c1ncns1)S(=O)(=O)C1(C=O)CCC1 + C#N (hydrogen cyanide) ⇌ CN(c1ncns1)S(=O)(=O)C1(C(O)C#N)CCC1 | -58.0 |
| CN(c1ncns1)S(=O)(=O)C1(C=O)CCC1 + [H][H] (hydrogen) ⇌ CCC(C)(C=O)S(=O)(=O)N(C)c1ncns1 | -138.4 |